**Computed conformers of NN[C@@H]1O[C@@H](C(=O)Nc2cccc(O)c2)[C@H]1[C@@H](F)n1cc(Cl)cn1 (gas phase, atoms numbered as in the SMILES, hydrogens last, machine-learned potential, ±0.1 kcal/mol)**

| conformer | shape | energy above the lowest (kcal/mol) |
| --- | --- | --- |
| 1 | H25-N1-N2-C3 -83°; N1-N2-C3-O4 53°; O4-C5-C6-O7 174°; C5-C6-N8-C9 179°; C6-N8-C9-C10 -1°; hydrogen bond N8-H···O4 2.10 Å | 0.00 |
| 2 | H25-N1-N2-C3 84°; N1-N2-C3-O4 -72°; O4-C5-C6-O7 175°; C5-C6-N8-C9 -180°; C6-N8-C9-C10 -4°; hydrogen bond N8-H···O4 2.10 Å | 1.18 |
| 3 | H25-N1-N2-C3 -86°; N1-N2-C3-O4 53°; O4-C5-C6-O7 177°; C5-C6-N8-C9 -179°; C6-N8-C9-C10 176°; hydrogen bond N8-H···O4 2.04 Å | 1.40 |
| 4 | H25-N1-N2-C3 81°; N1-N2-C3-O4 -77°; O4-C5-C6-O7 171°; C5-C6-N8-C9 179°; C6-N8-C9-C10 0°; hydrogen bond N8-H···O4 2.10 Å | 2.24 |
| 5 | H25-N1-N2-C3 71°; N1-N2-C3-O4 -76°; O4-C5-C6-O7 172°; C5-C6-N8-C9 179°; C6-N8-C9-C10 2°; hydrogen bond N8-H···O4 2.09 Å | 4.31 |